Geometry and vibrations (computed, gas phase, Å, at the energy minimum):

**C#C[C@H]1CCC[C@H]1NC[C@H]1CCN[C@H]2S[C@@H](NO)[C@@H](Br)C[C@@]12OC, C17H28BrN3O2S**

Harmonic vibrations (cm^-1): 25, 38, 50, 60, 73, 85, 96, 107, 130, 142, 150, 160, 168, 187, 191, 198, 219, 246, 247, 265, 272, 285, 305, 325, 349, 353, 383, 394, 408, 433, 450, 477, 495, 502, 523, 571, 581, 628, 645, 658, 671, 682, 694, 710, 731, 748, 782, 794, 804, 814, 825, 843, 857, 876, 907, 908, 913, 928, 947, 973, 977, 999, 1014, 1021, 1030, 1044, 1049, 1069, 1074, 1079, 1089, 1109, 1128, 1135, 1148, 1152, 1158, 1172, 1180, 1184, 1201, 1207, 1219, 1221, 1232, 1235, 1254, 1269, 1282, 1290, 1298, 1304, 1316, 1319, 1330, 1333, 1336, 1342, 1351, 1358, 1370, 1375, 1382, 1389, 1402, 1406, 1421, 1427, 1458, 1475, 1485, 1490, 1491, 1499, 1507, 1508, 1519, 1522, 1527, 1542, 1584, 2166, 2970, 2979, 3005, 3010, 3022, 3028, 3029, 3051, 3061, 3062, 3064, 3067, 3078, 3078, 3087, 3091, 3111, 3113, 3121, 3130, 3131, 3136, 3178, 3425, 3439, 3484, 3486, 3517
Zero-point energy: 1176 kJ/mol
Entropy at 298.15 K (vibrations below 60 cm^-1 counted as 60): 682.5 J/(mol K)
Rotational constants (GHz): 0.285, 0.119, 0.110

52
C#C[C@H]1CCC[C@H]1NC[C@H]1CCN[C@H]2S[C@@H](NO)[C@@H](Br)C[C@@]12OC C17H28BrN3O2S
C 1.2574 -0.2077 1.7629
H 1.5199 -1.8078 0.3721
H 2.0960 4.6138 -1.1023
H 0.6411 -4.8856 1.1832
C -1.4981 -1.9316 -0.2079
C 0.7686 -1.0395 0.5780
Br -3.8777 -2.6910 -1.5469
H -1.6847 0.7345 2.7991
H 0.4096 -0.8074 -1.5446
C 3.2387 1.8509 -2.4562
H 1.1294 3.2860 -2.8578
C 0.1998 -4.0846 0.5969
N 1.8420 0.6142 -0.8970
C -1.3324 2.8317 -0.9334
C 0.2463 0.8805 2.1017
H -2.3345 2.7826 -0.5795
H 3.9437 1.0221 -2.3859
C -0.5372 -1.8107 0.9824
H -4.6057 -2.2350 1.3450
H 4.1491 3.7744 -1.9683
H 2.0203 3.2767 0.0396
C 0.6325 -0.1729 -0.6764
H 1.4241 -0.8646 2.6174
H -1.0375 -2.5673 -0.9637
C 3.5598 3.0008 -1.4794
H 3.2605 2.2079 -3.4861
C -2.8683 -2.4926 0.1284
H 1.3254 0.8966 -2.9422
H 4.1405 2.6388 -0.6336
H 2.6324 -0.0179 -0.9607
H -1.6464 -0.9583 -0.6589
S -2.7998 -1.6847 2.6846
H 0.3230 1.6943 1.3804
C 2.1922 3.5346 -1.0030
N -1.1341 0.3373 2.0479
C 1.8143 1.4228 -2.1120
C -1.1581 -1.1153 2.2120
H -0.1993 0.5181 -0.5674
C -3.7003 -1.6712 1.1091
N -4.1895 -0.3534 0.7345
H -4.8419 -0.4889 -0.0323
H 0.4600 1.2861 3.0933
O -3.1772 0.4467 0.0974
H -2.5130 0.6093 0.8006
H -0.6533 -4.4840 0.0435
H -2.8010 -3.5053 0.5174
C 1.1605 2.8014 -1.8768
H 2.2082 0.2623 1.5235
H -0.5641 -1.4445 3.0710
O -0.1853 -3.0891 1.5186
C -0.1989 2.8121 -1.3476
H 0.9431 -3.7256 -0.1202

**C#C[C@H]1CCC[C@H]1NC[C@H]1CCN[C@@H]2S[C@@H](NO)[C@@H](Br)C[C@]12OC, C17H28BrN3O2S**

Harmonic vibrations (cm^-1): 14, 21, 33, 55, 70, 76, 79, 82, 90, 122, 128, 137, 152, 169, 179, 192, 203, 226, 239, 246, 266, 279, 296, 321, 324, 338, 379, 390, 399, 416, 433, 446, 471, 483, 501, 536, 556, 589, 616, 640, 644, 650, 656, 679, 693, 742, 790, 800, 811, 828, 831, 850, 868, 872, 876, 907, 910, 937, 948, 962, 977, 998, 1003, 1025, 1034, 1042, 1053, 1058, 1075, 1098, 1107, 1118, 1128, 1142, 1155, 1161, 1172, 1179, 1184, 1191, 1196, 1211, 1217, 1230, 1235, 1238, 1243, 1263, 1277, 1286, 1287, 1298, 1305, 1310, 1318, 1329, 1336, 1341, 1348, 1358, 1370, 1373, 1379, 1381, 1383, 1393, 1406, 1423, 1468, 1473, 1486, 1489, 1496, 1497, 1506, 1508, 1513, 1515, 1518, 1522, 1543, 2163, 2960, 2971, 3004, 3021, 3024, 3024, 3044, 3054, 3058, 3061, 3071, 3082, 3085, 3089, 3091, 3097, 3107, 3114, 3119, 3126, 3130, 3136, 3160, 3460, 3477, 3489, 3534, 3830
Zero-point energy: 1173 kJ/mol
Entropy at 298.15 K (vibrations below 60 cm^-1 counted as 60): 705.5 J/(mol K)
Rotational constants (GHz): 0.362, 0.081, 0.079

52
C#C[C@H]1CCC[C@H]1NC[C@H]1CCN[C@@H]2S[C@@H](NO)[C@@H](Br)C[C@]12OC C17H28BrN3O2S
N 1.1979 1.5377 0.7941
C 3.4238 1.1758 -0.4116
H -1.3950 0.0935 -2.1286
C -1.4897 -0.9477 -0.2588
H 2.6932 3.8297 1.5522
C -2.1729 -0.3714 -1.5069
H 0.1245 1.4602 -0.9693
C 0.4136 0.7747 -0.1690
C 3.4753 2.1054 2.4388
N -2.4901 -3.9985 -1.2584
H 1.4804 0.9311 1.5584
H -1.8779 2.2671 -1.1494
H -4.3448 -3.3216 -1.8236
H 5.4825 1.2760 0.2843
H -2.8461 -1.0462 1.4414
H -3.7520 0.8408 -1.8651
O -2.5374 -4.7759 -2.4654
C 4.7874 1.8915 -0.2836
C 4.5021 3.2034 0.4713
C -3.7243 -2.2255 -0.0883
C -3.4296 -2.9081 -1.4083
O -0.5077 -1.8568 -0.7708
C 3.2124 2.9204 1.2508
H -2.5758 1.0160 1.5372
H 0.9831 -0.0287 -0.6453
C -2.4995 -1.6948 0.6404
Br -4.6802 -3.4522 1.1044
H 4.3043 4.0131 -0.2323
C -2.5694 1.7636 -0.4593
H -3.3572 2.4736 -0.2116
H 1.0820 -3.0291 -0.4213
H -0.5102 -0.1909 1.4911
S -2.9016 -1.6149 -2.6074
H 3.4268 0.2417 0.1538
H 3.8949 0.8006 4.2463
C -0.8314 0.2127 0.5238
H 5.3217 3.5109 1.1165
H -1.2908 2.1780 1.2286
H -2.8186 -5.6347 -2.1423
C 0.3879 -2.4312 0.1633
H 5.2454 2.0848 -1.2515
C 2.3885 2.1302 0.2194
H -0.1181 -3.0836 0.8775
H 3.1749 0.9312 -1.4427
H -1.9841 -2.5279 1.1155
H 2.0603 2.8497 -0.5372
H -1.5581 -3.5963 -1.2748
H 0.9539 -1.6784 0.7146
C -1.8377 1.3373 0.8021
C 3.6957 1.4008 3.3935
H -4.4297 -1.4234 -0.2681
N -3.1824 0.5864 -1.0689

**C#C[C@H]1CCC[C@@H]1NC[C@H]1CCN[C@H]2S[C@@H](NO)[C@H](Br)C[C@@]12OC, C17H28BrN3O2S**

Harmonic vibrations (cm^-1): 6, 19, 31, 42, 53, 60, 66, 95, 104, 118, 122, 143, 151, 167, 193, 204, 214, 222, 231, 249, 283, 287, 297, 304, 325, 355, 378, 393, 410, 425, 435, 444, 465, 485, 502, 533, 542, 548, 589, 620, 622, 638, 643, 648, 715, 749, 769, 770, 789, 813, 824, 846, 856, 874, 880, 927, 931, 946, 951, 961, 968, 978, 1017, 1030, 1032, 1048, 1068, 1080, 1092, 1105, 1112, 1120, 1128, 1141, 1149, 1169, 1170, 1179, 1186, 1196, 1197, 1203, 1210, 1220, 1227, 1246, 1256, 1265, 1286, 1293, 1297, 1301, 1308, 1324, 1328, 1333, 1337, 1343, 1346, 1360, 1373, 1380, 1386, 1392, 1402, 1406, 1409, 1413, 1465, 1474, 1478, 1493, 1495, 1500, 1502, 1503, 1507, 1507, 1510, 1519, 1523, 2167, 2924, 2942, 2952, 3013, 3030, 3034, 3038, 3045, 3050, 3062, 3072, 3073, 3080, 3084, 3090, 3094, 3097, 3103, 3111, 3126, 3131, 3132, 3158, 3461, 3496, 3508, 3530, 3800
Zero-point energy: 1172 kJ/mol
Entropy at 298.15 K (vibrations below 60 cm^-1 counted as 60): 706.9 J/(mol K)
Rotational constants (GHz): 0.361, 0.087, 0.085

52
C#C[C@H]1CCC[C@@H]1NC[C@H]1CCN[C@H]2S[C@@H](NO)[C@H](Br)C[C@@]12OC C17H28BrN3O2S
C -0.1553 -2.0141 1.5081
H 0.6844 -0.4259 -0.4886
C 1.9416 2.3026 -3.1662
N -3.4246 -2.6171 3.9066
C -0.3795 1.7980 -3.1293
H 2.1394 0.8501 -4.7461
C 0.4046 0.1431 0.4036
N 0.9125 -1.7673 2.4703
H 2.8734 -1.0684 2.5182
C -1.6584 -1.6036 -0.9606
H -1.0856 -1.1016 4.0629
H 5.3943 1.5741 -1.9707
C -1.8704 -0.7650 3.3953
H -0.7307 2.8204 -2.9796
H -0.5694 0.7675 2.7175
H -3.3384 -1.6700 2.1040
H 2.4748 0.6496 0.7174
H 1.9510 2.4885 -5.3432
C 0.8846 1.6170 -2.2958
H -0.8292 -1.2532 -1.5800
H 1.1703 -2.6435 2.9058
C 1.6167 1.7909 -4.5788
H 1.7485 2.2939 -0.5983
C -2.6406 -1.9636 2.8877
H 0.2321 -2.5285 0.6161
C 0.0838 1.5763 -4.5816
H 1.7514 3.3779 -3.1070
H -0.1695 2.1745 0.8393
H -2.1132 0.7314 1.8775
H -3.7889 -3.4898 3.5397
H 2.4116 -1.7659 0.9583
C -0.7284 -0.6564 1.0807
H 1.4642 0.8760 2.1401
Br -3.0101 0.3646 4.5261
H 1.1408 0.5447 -2.2691
H -1.1843 1.1241 -2.8394
S -1.4144 -3.1343 2.1566
H -1.5105 -2.6555 -0.7109
C 4.4109 1.7848 -2.3103
C 1.6504 0.2174 1.2888
C 3.3036 2.0387 -2.7178
H -2.5779 -1.5081 -1.5319
H -2.9060 -2.4460 5.7030
O -1.8404 -0.8101 0.1968
C -1.3144 0.1084 2.2787
H -1.0516 1.4559 -0.4927
C -0.0638 1.5347 -0.0393
H -0.4185 2.2614 -5.2612
C 2.0574 -1.1535 1.8021
O -2.5879 -3.0132 4.9946
N 0.8132 2.2204 -0.9815
H -0.1536 0.5677 -4.9159